Reaction enthalpies from bond strengths (computed, isolated molecules, 298.15 K, bond dissociation enthalpies in kcal/mol, ±0.5 kcal/mol)

COCCC=[N+]=[N-] + Br -> COCCBr + C=[N+]=[N-]: ΔH 4.5 kcal/mol
  broken: C-C in COCCC=[N+]=[N-] 86.8, Br-H in Br 87.2
  formed: C-Br in COCCBr 71.2, C-H in C=[N+]=[N-] 98.3

C=C(C)CCN=O + [H][H] -> CCN=O + C=CC: ΔH -7.8 kcal/mol
  broken: C-C in C=C(C)CCN=O 96.8, H-H in [H][H] 104.1
  formed: C-H in CCN=O 101.1, C-H in C=CC 107.6

CCC1=NNCC1 + CCl -> CCC + ClC1=NNCC1: ΔH 2.6 kcal/mol
  broken: C-C in CCC1=NNCC1 104.2, C-Cl in CCl 83.6
  formed: C-C in CCC 89.0, C-Cl in ClC1=NNCC1 96.2